Calculated bond lengths and angles (gas phase, atoms numbered as in the SMILES, hydrogens last):

**FC(F)[C@]1(C[C@H]2CCOCS2)CCc2[nH]ncc21**

bond: length (Å)
F1-C2: 1.359
C2-F3: 1.363
C2-C4: 1.519
C4-C5: 1.538
C5-C6: 1.525
C6-C7: 1.525
C7-C8: 1.519
C8-O9: 1.419
O9-C10: 1.397
C10-S11: 1.813
C4-C12: 1.567
C12-C13: 1.554
C13-C14: 1.490
C14:N15: 1.345
N15:N16: 1.356
N16:C17: 1.332
C17:C18: 1.409
C18-C4: 1.501
S11-C6: 1.821
C18:C14: 1.366

angle: value (degrees)
F1-C2-F3: 106.9
F1-C2-C4: 110.7
F3-C2-C4: 110.4
C2-C4-C5: 110.0
C2-C4-C12: 109.0
C2-C4-C18: 110.8
C5-C4-C12: 114.4
C5-C4-C18: 111.1
C12-C4-C18: 101.2
C4-C5-C6: 118.8
C5-C6-C7: 110.2
C5-C6-S11: 111.5
C7-C6-S11: 109.3
C6-C7-C8: 113.0

**FC(F)[C@]1(C[C@@H]2CCOCS2)CCc2[nH]ncc21**

bond: length (Å)
F1-C2: 1.357
C2-F3: 1.363
C2-C4: 1.518
C4-C5: 1.541
C5-C6: 1.534
C6-C7: 1.531
C7-C8: 1.519
C8-O9: 1.421
O9-C10: 1.398
C10-S11: 1.812
C4-C12: 1.565
C12-C13: 1.554
C13-C14: 1.492
C14:N15: 1.346
N15:N16: 1.355
N16:C17: 1.332
C17:C18: 1.409
C18-C4: 1.501
S11-C6: 1.825
C18:C14: 1.367

angle: value (degrees)
F1-C2-F3: 106.5
F1-C2-C4: 111.4
F3-C2-C4: 110.2
C2-C4-C5: 107.1
C2-C4-C12: 109.5
C2-C4-C18: 112.3
C5-C4-C12: 114.1
C5-C4-C18: 112.2
C12-C4-C18: 101.6
C4-C5-C6: 115.1
C5-C6-C7: 112.5
C5-C6-S11: 114.2
C7-C6-S11: 108.6
C6-C7-C8: 113.4

**FC(F)[C@]1(Cc2ccccn2)CCC[C@@H](NCc2ccccc2)N1**

bond: length (Å)
F1-C2: 1.366
C2-F3: 1.355
C2-C4: 1.530
C4-C5: 1.539
C5-C6: 1.503
C6:C7: 1.395
C7:C8: 1.387
C8:C9: 1.388
C9:C10: 1.389
C10:N11: 1.335
C4-C12: 1.538
C12-C13: 1.526
C13-C14: 1.524
C14-C15: 1.521
C15-N16: 1.448
N16-C17: 1.461
C17-C18: 1.504
C18:C19: 1.392
C19:C20: 1.393
C20:C21: 1.389
C21:C22: 1.393
C22:C23: 1.389
C15-N24: 1.458
N24-C4: 1.461
N11:C6: 1.341
C23:C18: 1.396

angle: value (degrees)
F1-C2-F3: 106.5
F1-C2-C4: 110.3
F3-C2-C4: 111.1
C2-C4-C5: 107.2
C2-C4-C12: 109.6
C2-C4-N24: 107.1
C5-C4-C12: 111.2
C5-C4-N24: 108.5
C12-C4-N24: 113.1
C4-C5-C6: 114.4
C5-C6-C7: 121.0
C5-C6-N11: 117.1
C7-C6-N11: 121.9
C6-C7-C8: 119.4

**FC(F)C1(Cl)CC1**

bond: length (Å)
F1-C2: 1.359
C2-F3: 1.354
C2-C4: 1.500
C4-Cl5: 1.752
C4-C6: 1.492
C6-C7: 1.508
C7-C4: 1.495

angle: value (degrees)
F1-C2-F3: 107.0
F1-C2-C4: 109.5
F3-C2-C4: 110.4
C2-C4-Cl5: 111.2
C2-C4-C6: 119.7
C2-C4-C7: 120.2
Cl5-C4-C6: 118.7
Cl5-C4-C7: 118.1
C6-C4-C7: 60.6
C4-C6-C7: 59.8
C6-C7-C4: 59.6

**FC(F)[C@]1(Cl)C[C@@H]1CN1CCNC1**

bond: length (Å)
F1-C2: 1.360
C2-F3: 1.355
C2-C4: 1.495
C4-Cl5: 1.751
C4-C6: 1.496
C6-C7: 1.508
C7-C8: 1.518
C8-N9: 1.452
N9-C10: 1.463
C10-C11: 1.542
C11-N12: 1.477
N12-C13: 1.446
C7-C4: 1.502
C13-N9: 1.467

angle: value (degrees)
F1-C2-F3: 107.0
F1-C2-C4: 110.7
F3-C2-C4: 111.0
C2-C4-Cl5: 113.7
C2-C4-C6: 117.6
C2-C4-C7: 118.8
Cl5-C4-C6: 118.7
Cl5-C4-C7: 117.8
C6-C4-C7: 60.4
C4-C6-C7: 60.0
C6-C7-C8: 123.3
C6-C7-C4: 59.6
C8-C7-C4: 121.8
C7-C8-N9: 113.8

**FC(F)[C@]1(F)CC[C@H]2SCN[C@@]21OC(F)(F)F**

bond: length (Å)
F1-C2: 1.352
C2-F3: 1.356
C2-C4: 1.524
C4-F5: 1.379
C4-C6: 1.547
C6-C7: 1.554
C7-C8: 1.518
C8-S9: 1.799
S9-C10: 1.834
C10-N11: 1.480
N11-C12: 1.408
C12-O13: 1.473
O13-C14: 1.332
C14-F15: 1.321
C14-F16: 1.343
C14-F17: 1.342
C12-C4: 1.543
C12-C8: 1.517

angle: value (degrees)
F1-C2-F3: 106.9
F1-C2-C4: 108.7
F3-C2-C4: 111.3
C2-C4-F5: 103.6
C2-C4-C6: 114.1
C2-C4-C12: 113.4
F5-C4-C6: 111.2
F5-C4-C12: 111.4
C6-C4-C12: 103.3
C4-C6-C7: 107.6
C6-C7-C8: 101.1
C7-C8-S9: 125.8
C7-C8-C12: 103.5
S9-C8-C12: 103.2